# Calculated heats of reaction (isolated molecules, 298.15 K, ±3 kJ/mol)

reaction	type	heat of reaction (kJ/mol)	ΔG (kJ/mol)
CC1CC2OCCC2S1 + chlorine, ClCl = ClCC1CC2OCCC2S1 + hydrogen chloride, Cl	chlorination of a saturated carbon	-118	-116
CC1CC2OCCC2S1 + hydrogen peroxide, OO = CC1CC2OCCC2S1=O + water, O	oxidation of the sulfur atom with hydrogen peroxide	-214	-208
CC1CC2OCCC2S1 + chlorine, ClCl = CC1(Cl)CC2OCCC2S1 + hydrogen chloride, Cl	chlorination of a saturated carbon	-124	-121